Conformers, computed (gas phase, atoms numbered as in the SMILES, hydrogens last, from a machine-learned potential, ±0.4 kJ/mol):

CS(=O)(=O)[C@H]1CCC=C1CF

conformer,shape,relative energy (kJ/mol)
1,C1-S2-C5-C6 -59°; C8-C9-C10-F11 -3°,0.00
2,C1-S2-C5-C6 75°; C8-C9-C10-F11 -122°,0.11
3,C1-S2-C5-C6 159°; C8-C9-C10-F11 -140°,4.56
4,C1-S2-C5-C6 61°; C8-C9-C10-F11 -6°,4.59
5,C1-S2-C5-C6 -67°; C8-C9-C10-F11 99°,7.54

CS(=O)(=O)[C@H]1CCC=C1CO

conformer,shape,relative energy (kJ/mol)
1,C1-S2-C5-C6 -67°; C8-C9-C10-O11 99°; C9-C10-O11-H23 72°; hydrogen bond O11-H···O3 1.94 Å,0.00
2,C1-S2-C5-C6 -62°; C8-C9-C10-O11 -149°; C9-C10-O11-H23 -78°; hydrogen bond O11-H···O4 2.08 Å,2.98
3,C1-S2-C5-C6 61°; C8-C9-C10-O11 -128°; C9-C10-O11-H23 -81°; hydrogen bond O11-H···O3 2.02 Å,4.15
4,C1-S2-C5-C6 73°; C8-C9-C10-O11 90°; C9-C10-O11-H23 60°; hydrogen bond O11-H···O3 1.95 Å,7.53
5,C1-S2-C5-C6 161°; C8-C9-C10-O11 122°; C9-C10-O11-H23 -23°; hydrogen bond O11-H···O3 2.10 Å,10.89

CS(=O)(=O)[C@H]1CCC=C1N

conformer,shape,relative energy (kJ/mol)
1,C1-S2-C5-C6 -58°; C8-C9-N10-H20 146°; hydrogen bond N10-H···O4 2.21 Å,0.00
2,C1-S2-C5-C6 -70°; C8-C9-N10-H20 -27°; hydrogen bond N10-H···O4 2.24 Å,4.20
3,C1-S2-C5-C6 74°; C8-C9-N10-H20 15°; hydrogen bond N10-H···O3 2.23 Å,5.05
4,C1-S2-C5-C6 155°; C8-C9-N10-H20 126°,13.57

C[S@](=O)C1=CCCC1

conformer,shape,relative energy (kJ/mol)
1,C1-S2-C4-C5 118°,0.00
2,C1-S2-C4-C5 -118°,1.75
3,C1-S2-C4-C5 -116°,2.87

C[S@](=O)C1=CCC[C@H]1B(O)O

conformer,shape,relative energy (kJ/mol)
1,C1-S2-C4-C5 -72°; C7-C8-B9-O10 178°; C8-B9-O10-H21 1°; C8-B9-O11-H22 -179°; hydrogen bond O10-H···O3 1.78 Å,0.00
2,C1-S2-C4-C5 -75°; C7-C8-B9-O10 179°; C8-B9-O10-H21 1°; C8-B9-O11-H22 -2°; hydrogen bond O10-H···O3 1.81 Å,14.15
3,C1-S2-C4-C5 116°; C7-C8-B9-O10 -92°; C8-B9-O10-H21 177°; C8-B9-O11-H22 6°,20.69

C[S@](=O)C1=CCC[C@@H]1B(O)O

conformer,shape,relative energy (kJ/mol)
1,C1-S2-C4-C5 -120°; C7-C8-B9-O10 -157°; C8-B9-O10-H21 3°; C8-B9-O11-H22 178°; hydrogen bond O10-H···O3 1.73 Å,0.00
2,C1-S2-C4-C5 -126°; C7-C8-B9-O10 117°; C8-B9-O10-H21 178°; C8-B9-O11-H22 -177°,37.91